Computed bonds broken and formed (gas phase, 298.15 K, bond dissociation enthalpies in kJ/mol, from a machine-learned potential, ±2 kJ/mol)

O=C(O)CNCC1CC1 + CCl → CC(=O)O + ClCNCC1CC1: ΔH -30 kJ/mol
  broken: C-C in O=C(O)CNCC1CC1 356, C-Cl in CCl 350
  formed: C-C in CC(=O)O 392, C-Cl in ClCNCC1CC1 344

CSCNC(=O)C(N)C(C)(C)C + S → CS + CSCNC(=O)C(N)C(C)C: ΔH 22 kJ/mol
  broken: C-C in CSCNC(=O)C(N)C(C)(C)C 357, S-H in S 380
  formed: C-S in CS 311, C-H in CSCNC(=O)C(N)C(C)C 404

O=C(O)NO + CCl → CO + O=C(O)NCl: ΔH -13 kJ/mol
  broken: O-N in O=C(O)NO 285, C-Cl in CCl 350
  formed: O-C in CO 384, N-Cl in O=C(O)NCl 264